# Reaction thermochemistry, calculated (isolated molecules, 298.15 K, machine-learned potential, ±3 kJ/mol)

reaction: type, ΔH (kJ/mol), Gibbs energy of reaction (kJ/mol)
CN(C)c1ccc(Cl)nc1 + ClCl (chlorine) -> CN(C)c1cnc(Cl)c(Cl)c1 + Cl (hydrogen chloride): chlorination of the aromatic ring, -114, -111
CN(C)c1ccc(Cl)nc1 + O[N+](=O)[O-] (nitric acid) -> CN(C)c1ccc(Cl)nc1[N+](=O)[O-] + O (water): nitration of the aromatic ring with nitric acid, -98, -92
CN(C)c1ccc(Cl)nc1 + ClCl (chlorine) -> CN(CCl)c1ccc(Cl)nc1 + Cl (hydrogen chloride): chlorination of a saturated carbon, -136, -133
CN(C)c1ccc(Cl)nc1 + O[N+](=O)[O-] (nitric acid) -> CN(C)c1cnc(Cl)cc1[N+](=O)[O-] + O (water): nitration of the aromatic ring with nitric acid, -90, -84